## Computed enthalpies of isomers of C10H8ClF3N4O5S (isolated molecules, 298.15 K, ±0.015 eV)

{"isomer": "CS(=O)(=O)[C@@]1(F)CN[C@@](Cl)(OC(=O)c2noc(C(F)F)n2)[C@H]1C#N", "relative_enthalpy_ev": 0.198}
{"isomer": "CS(=O)(=O)[C@@]1(F)CN[C@](Cl)(OC(=O)c2noc(C(F)F)n2)[C@H]1C#N", "relative_enthalpy_ev": 0.111}
{"isomer": "CS(=O)(=O)[C@@]1(F)CN[C@](Cl)(OC(=O)c2noc(C(F)F)n2)[C@@H]1C#N", "relative_enthalpy_ev": 0.055}
{"isomer": "CS(=O)(=O)[C@@]1(F)CN[C@@](Cl)(OC(=O)c2noc(C(F)F)n2)[C@@H]1C#N", "relative_enthalpy_ev": 0.000}